## Computed bonds broken and formed (isolated molecules, 298.15 K, bond dissociation enthalpies in kcal/mol, machine-learned potential, ±0.5 kcal/mol)

NCC(Cl)CO + chloromethane, CCl → CC(O)C(Cl)CN + hydrogen chloride, Cl; broken C-H in NCC(Cl)CO 89.1, C-Cl in chloromethane, CCl 83.6; formed C-C in CC(O)C(Cl)CN 80.8, H-Cl in hydrogen chloride, Cl 103.0; ΔH 172.7 - 183.8 = -11.1 kcal/mol